**Conformers of CO[C@@]1(S(C)(=O)=O)[C@@H](C(N)=O)[C@@]1(C)[C@H](O)Cl (computed, isolated molecules, atoms numbered as in the SMILES, hydrogens last, ±0.4 kJ/mol)**

| conformer | shape | energy above the lowest (kJ/mol) |
| --- | --- | --- |
| 1 | C1-O2-C3-S4 -85°; O2-C3-S4-C5 -68°; C3-C8-C9-N10 -107°; C8-C9-N10-H24 5°; C8-C12-C14-O15 -80°; hydrogen bond O15-H···O11 2.06 Å | 0.00 |
| 2 | C1-O2-C3-S4 -77°; O2-C3-S4-C5 -69°; C3-C8-C9-N10 -113°; C8-C9-N10-H24 3°; C8-C12-C14-O15 -78°; hydrogen bond O15-H···O11 2.10 Å | 0.60 |
| 3 | C1-O2-C3-S4 67°; O2-C3-S4-C5 -92°; C3-C8-C9-N10 -72°; C8-C9-N10-H24 18°; C8-C12-C14-O15 -79°; hydrogen bond O15-H···O11 1.90 Å | 1.27 |
| 4 | C1-O2-C3-S4 72°; O2-C3-S4-C5 47°; C3-C8-C9-N10 -49°; C8-C9-N10-H24 175°; C8-C12-C14-O15 -78°; hydrogen bond N10-H···O2 2.21 Å; hydrogen bond O15-H···O11 1.89 Å | 5.27 |
| 5 | C1-O2-C3-S4 -72°; O2-C3-S4-C5 -69°; C3-C8-C9-N10 114°; C8-C9-N10-H24 174°; C8-C12-C14-O15 -90°; hydrogen bond N10-H···O15 2.10 Å | 8.27 |